**Effects of one substituent, calculated (isolated molecules, 298.15 K, ±0.6 kcal/mol)**

Bond dissociation enthalpy:

substituent: molecule, product, bond dissociation enthalpy (kcal/mol)
chloro: O=C(O)CC(=O)SCCl, [CH2]C(=O)O + O=[C]SCCl, 75.6
H: CSC(=O)CC(=O)O, CS[C]=O + [CH2]C(=O)O, 76.1
2-furyl: O=C(O)CC(=O)SCc1ccco1, [CH2]C(=O)O + O=[C]SCc1ccco1, 76.4
amino: NCSC(=O)CC(=O)O, NCS[C]=O + [CH2]C(=O)O, 76.4
ethyl: CCCSC(=O)CC(=O)O, CCCS[C]=O + [CH2]C(=O)O, 76.4
trimethylsilyl: C[Si](C)(C)CSC(=O)CC(=O)O, C[Si](C)(C)CS[C]=O + [CH2]C(=O)O, 77.4
carboxymethyl: O=C(O)CCSC(=O)CC(=O)O, O=[C]SCCC(=O)O + [CH2]C(=O)O, 77.4

Deprotonation enthalpy:

substituent: molecule, product, deprotonation enthalpy (kcal/mol)
nitro: CC(Cc1ccccc1)C[N+](=O)[O-], CC([CH-][N+](=O)[O-])Cc1ccccc1, 351.7
formyl: CC(CC=O)Cc1ccccc1, CC([CH-]C=O)Cc1ccccc1, 358.9
acetyl: CC(=O)CC(C)Cc1ccccc1, CC(=O)[CH-]C(C)Cc1ccccc1, 361.3
carboxy: CC(CC(=O)O)Cc1ccccc1, CC([CH-]C(=O)O)Cc1ccccc1, 364.2
methylsulfonyl: CC(Cc1ccccc1)CS(C)(=O)=O, CC([CH-]S(C)(=O)=O)Cc1ccccc1, 364.8
methoxycarbonyl: COC(=O)CC(C)Cc1ccccc1, COC(=O)[CH-]C(C)Cc1ccccc1, 367.1
carbamoyl: CC(CC(N)=O)Cc1ccccc1, CC([CH-]C(N)=O)Cc1ccccc1, 369.6
cyano: CC(CC#N)Cc1ccccc1, CC([CH-]C#N)Cc1ccccc1, 371.1

Proton affinity:

substituent: molecule, product, proton affinity (kcal/mol)
cyano: N#CC1COCO1, N#CC1C[OH+]CO1, 176.5
trifluoromethyl: FC(F)(F)C1COCO1, FC(F)(F)C1C[OH+]CO1, 178.7
trifluoromethoxy: FC(F)(F)OC1COCO1, FC(F)(F)OC1C[OH+]CO1, 179.3
fluoro: FC1COCO1, FC1C[OH+]CO1, 179.6
difluoromethyl: FC(F)C1COCO1, FC(F)C1C[OH+]CO1, 183.9
4-nitrophenyl: O=[N+]([O-])c1ccc(C2COCO2)cc1, O=[N+]([O-])c1ccc(C2C[OH+]CO2)cc1, 185.0
4-cyanophenyl: N#Cc1ccc(C2COCO2)cc1, N#Cc1ccc(C2C[OH+]CO2)cc1, 185.5
mercapto: SC1COCO1, SC1C[OH+]CO1, 185.5
formyl: O=CC1COCO1, O=CC1C[OH+]CO1, 186.4
4-pyridyl: c1cc(C2COCO2)ccn1, c1cc(C2C[OH+]CO2)ccn1, 186.9
ethynyl: C#CC1COCO1, C#CC1C[OH+]CO1, 187.3
methoxycarbonyl: COC(=O)C1COCO1, COC(=O)C1C[OH+]CO1, 187.4
hydroxy: OC1COCO1, OC1C[OH+]CO1, 187.7
cyanomethyl: N#CCC1COCO1, N#CCC1C[OH+]CO1, 188.0
methylthio: CSC1COCO1, CSC1C[OH+]CO1, 188.8
fluoromethyl: FCC1COCO1, FCC1C[OH+]CO1, 188.8
phenoxy: c1ccc(OC2COCO2)cc1, c1ccc(OC2C[OH+]CO2)cc1, 188.8
carboxy: O=C(O)C1COCO1, O=C(O)C1C[OH+]CO1, 189.4
4-chlorophenyl: Clc1ccc(C2COCO2)cc1, Clc1ccc(C2C[OH+]CO2)cc1, 190.0
4-fluorophenyl: Fc1ccc(C2COCO2)cc1, Fc1ccc(C2C[OH+]CO2)cc1, 190.3
2-thienyl: c1csc(C2COCO2)c1, c1csc(C2C[OH+]CO2)c1, 190.6
vinyl: C=CC1COCO1, C=CC1C[OH+]CO1, 190.9
isopropenyl: C=C(C)C1COCO1, C=C(C)C1C[OH+]CO1, 191.1
methyl: CC1COCO1, CC1C[OH+]CO1, 191.3
dimethylphosphino: CP(C)C1COCO1, CP(C)C1C[OH+]CO1, 191.8
dihydroxyboryl: OB(O)C1COCO1, OB(O)C1C[OH+]CO1, 192.0
dimethylamino: CN(C)C1COCO1, CN(C)C1C[OH+]CO1, 192.0
ethyl: CCC1COCO1, CCC1C[OH+]CO1, 192.3
phenyl: c1ccc(C2COCO2)cc1, c1ccc(C2C[OH+]CO2)cc1, 192.4
isopropyl: CC(C)C1COCO1, CC(C)C1C[OH+]CO1, 192.9
cyclobutyl: C1CC(C2COCO2)C1, C1CC(C2C[OH+]CO2)C1, 193.1
tert-butyl: CC(C)(C)C1COCO1, CC(C)(C)C1C[OH+]CO1, 193.2
cyclopropyl: C1OCC(C2CC2)O1, C1OC(C2CC2)C[OH+]1, 193.3
allyl: C=CCC1COCO1, C=CCC1C[OH+]CO1, 193.5
4-methylphenyl: Cc1ccc(C2COCO2)cc1, Cc1ccc(C2C[OH+]CO2)cc1, 193.9
4-methoxyphenyl: COc1ccc(C2COCO2)cc1, COc1ccc(C2C[OH+]CO2)cc1, 195.0
trimethylsilyl: C[Si](C)(C)C1COCO1, C[Si](C)(C)C1C[OH+]CO1, 196.5
benzyl: c1ccc(CC2COCO2)cc1, c1ccc(CC2C[OH+]CO2)cc1, 197.7
methoxymethyl: COCC1COCO1, COCC1C[OH+]CO1, 201.1
2-hydroxyethyl: OCCC1COCO1, OCCC1C[OH+]CO1, 205.9